Computed bond strengths (gas phase, 298.15 K, some bonds left out, ±0.5 kcal/mol)

**O=C(NF)NB(O)O**

bond  radicals formed                         bond dissociation enthalpy (kcal/mol)
F-N   [NH]C(=O)NB(O)O + fluorine atom ([F])   71.4
C-N   O=[C]NB(O)O + [NH]F                     82.6
N-H   O=C([N]F)NB(O)O + hydrogen atom ([H])   94.2
O-H   [O]B(O)NC(=O)NF + hydrogen atom ([H])   121.5
N-H   O=C([N]B(O)O)NF + hydrogen atom ([H])   121.7
B-N   [NH]C(=O)NF + O[B]O                     140.9
B-O   O=C(NF)N[B]O + hydroxyl radical ([OH])  151.5

**O=C(NF)NOc1ccccc1**

bond  radicals formed                              bond dissociation enthalpy (kcal/mol)
N-O   [NH]C(=O)NF + phenoxy radical ([O]c1ccccc1)  38.7
F-N   [NH]C(=O)NOc1ccccc1 + fluorine atom ([F])    69.3
C-O   [O]NC(=O)NF + phenyl radical ([c]1ccccc1)    72.8
C-N   O=[C]NOc1ccccc1 + [NH]F                      77.4
N-H   O=C([N]Oc1ccccc1)NF + hydrogen atom ([H])    88.3
N-H   O=C([N]F)NOc1ccccc1 + hydrogen atom ([H])    93.5
C-H   O=C(NF)NOc1c[c]ccc1 + hydrogen atom ([H])    112.9
C-H   O=C(NF)NOc1cc[c]cc1 + hydrogen atom ([H])    113.8
C-H   O=C(NF)NOc1[c]cccc1 + hydrogen atom ([H])    114.9

**O=C(NF)Nc1ccc(C(F)(F)F)cc1**

bond  radicals formed                                     bond dissociation enthalpy (kcal/mol)
F-N   [NH]C(=O)Nc1ccc(C(F)(F)F)cc1 + fluorine atom ([F])  69.6
C-N   O=[C]Nc1ccc(C(F)(F)F)cc1 + [NH]F                    80.4
N-H   O=C([N]F)Nc1ccc(C(F)(F)F)cc1 + hydrogen atom ([H])  93.1
N-H   O=C([N]c1ccc(C(F)(F)F)cc1)NF + hydrogen atom ([H])  99.8
C-C   O=C(NF)Nc1cc[c]cc1 + F[C](F)F                       111.3
C-N   [NH]C(=O)NF + FC(F)(F)c1cc[c]cc1                    112.4
C-H   O=C(NF)Nc1[c]cc(C(F)(F)F)cc1 + hydrogen atom ([H])  113.9
C-H   O=C(NF)Nc1c[c]c(C(F)(F)F)cc1 + hydrogen atom ([H])  114.2
C-F   O=C(NF)Nc1ccc([C](F)F)cc1 + fluorine atom ([F])     119.3

**O=C(NO)Nc1ccc(Cl)cc1**

bond  radicals formed                                   bond dissociation enthalpy (kcal/mol)
N-O   [NH]C(=O)Nc1ccc(Cl)cc1 + hydroxyl radical ([OH])  65.9
O-H   [O]NC(=O)Nc1ccc(Cl)cc1 + hydrogen atom ([H])      74.6
C-N   O=[C]Nc1ccc(Cl)cc1 + [NH]O                        77.3
N-H   O=C([N]O)Nc1ccc(Cl)cc1 + hydrogen atom ([H])      80.7
N-H   O=C([N]c1ccc(Cl)cc1)NO + hydrogen atom ([H])      93.0
C-Cl  O=C(NO)Nc1cc[c]cc1 + chlorine atom ([Cl])         97.4
C-H   O=C(NO)Nc1[c]cc(Cl)cc1 + hydrogen atom ([H])      113.4
C-H   O=C(NO)Nc1c[c]c(Cl)cc1 + hydrogen atom ([H])      114.4

**O=C(NOC(F)(F)F)NC(F)(F)F**

bond  radicals formed                                   bond dissociation enthalpy (kcal/mol)
N-O   [NH]C(=O)NC(F)(F)F + [O]C(F)(F)F                  67.1
C-O   [O]NC(=O)NC(F)(F)F + F[C](F)F                     70.2
C-N   O=[C]NC(F)(F)F + [NH]OC(F)(F)F                    79.3
N-H   O=C([N]OC(F)(F)F)NC(F)(F)F + hydrogen atom ([H])  93.7
C-N   O=[C]NOC(F)(F)F + [NH]C(F)(F)F                    96.4
C-N   [NH]C(=O)NOC(F)(F)F + F[C](F)F                    103.6
N-H   O=C([N]C(F)(F)F)NOC(F)(F)F + hydrogen atom ([H])  114.5
C-F   O=C(NOC(F)(F)F)N[C](F)F + fluorine atom ([F])     125.5
C-F   O=C(NO[C](F)F)NC(F)(F)F + fluorine atom ([F])     128.9

**O=C(NS)Nc1ccco1**

bond  radicals formed                              bond dissociation enthalpy (kcal/mol)
N-S   [NH]C(=O)Nc1ccco1 + sulfanyl radical ([SH])  68.6
C-N   O=[C]NS + [NH]c1ccco1                        71.6
S-H   O=C(N[S])Nc1ccco1 + hydrogen atom ([H])      72.3
C-N   O=[C]Nc1ccco1 + [NH]S                        79.6
N-H   O=C([N]c1ccco1)NS + hydrogen atom ([H])      83.1
N-H   O=C([N]S)Nc1ccco1 + hydrogen atom ([H])      83.9
C-N   [NH]C(=O)NS + [c]1ccco1                      116.8
C-H   O=C(NS)Nc1c[c]co1 + hydrogen atom ([H])      119.8
C-H   O=C(NS)Nc1cc[c]o1 + hydrogen atom ([H])      120.8
C-H   O=C(NS)Nc1[c]cco1 + hydrogen atom ([H])      121.9

**O=C(N[SiH3])NC1CC1**

bond  radicals formed                              bond dissociation enthalpy (kcal/mol)
C-N   O=[C]N[SiH3] + [NH]C1CC1                     91.6
Si-H  O=C(N[SiH2])NC1CC1 + hydrogen atom ([H])     92.7
N-H   O=C([N]C1CC1)N[SiH3] + hydrogen atom ([H])   97.6
C-H   O=C(N[SiH3])N[C]1CC1 + hydrogen atom ([H])   100.6
C-N   [NH]C(=O)N[SiH3] + [CH]1CC1                  102.3
C-N   O=[C]NC1CC1 + [NH][SiH3]                     104.7
N-Si  [NH]C(=O)NC1CC1 + [SiH3]                     108.3
C-H   O=C(N[SiH3])NC1[CH]C1 + hydrogen atom ([H])  109.7
N-H   O=C([N][SiH3])NC1CC1 + hydrogen atom ([H])   111.3

**O=C(Nc1ccccc1)Nc1ccco1**

bond  radicals formed                                  bond dissociation enthalpy (kcal/mol)
C-N   O=[C]Nc1ccccc1 + [NH]c1ccco1                     70.0
N-H   O=C([N]c1ccco1)Nc1ccccc1 + hydrogen atom ([H])   79.5
C-N   O=[C]Nc1ccco1 + [NH]c1ccccc1                     82.9
N-H   O=C([N]c1ccccc1)Nc1ccco1 + hydrogen atom ([H])   91.7
C-N   [NH]C(=O)Nc1ccco1 + phenyl radical ([c]1ccccc1)  104.0
C-N   [NH]C(=O)Nc1ccccc1 + [c]1ccco1                   112.4
C-H   O=C(Nc1c[c]ccc1)Nc1ccco1 + hydrogen atom ([H])   112.7
C-H   O=C(Nc1[c]cccc1)Nc1ccco1 + hydrogen atom ([H])   113.0
C-H   O=C(Nc1cc[c]cc1)Nc1ccco1 + hydrogen atom ([H])   113.5
C-H   O=C(Nc1ccccc1)Nc1cc[c]o1 + hydrogen atom ([H])   119.3
C-H   O=C(Nc1ccccc1)Nc1c[c]co1 + hydrogen atom ([H])   120.0
C-H   O=C(Nc1ccccc1)Nc1[c]cco1 + hydrogen atom ([H])   120.6